Bond dissociation enthalpy by substituent (computed, gas phase, 298.15 K, ±2 kJ/mol)

substituent    molecule              product                        bond dissociation enthalpy (kJ/mol)
hydroxy        O=CN(CO)CC(F)F        O=CN([CH]C(F)F)CO + [H]        404
propargyl      C#CCCN(C=O)CC(F)F     C#CCCN([CH]C(F)F)C=O + [H]     403
fluoro         O=CN(CF)CC(F)F        O=CN([CH]C(F)F)CF + [H]        407
vinyl          C=CCN(C=O)CC(F)F      C=CCN([CH]C(F)F)C=O + [H]      400
carboxymethyl  O=CN(CCC(=O)O)CC(F)F  O=CN([CH]C(F)F)CCC(=O)O + [H]  409
H              CN(C=O)CC(F)F         CN([CH]C(F)F)C=O + [H]         396

substituent        molecule                       product                               bond dissociation enthalpy (kJ/mol)
cyclopropyl        CC(CC1CC1)OC(=O)CC(F)(F)F      CC(CC1CC1)O[C]=O + [CH2]C(F)(F)F      386
chloromethyl       CC(CCCl)OC(=O)CC(F)(F)F        CC(CCCl)O[C]=O + [CH2]C(F)(F)F        386
phenyl             CC(Cc1ccccc1)OC(=O)CC(F)(F)F   CC(Cc1ccccc1)O[C]=O + [CH2]C(F)(F)F   385
phenoxy            CC(COc1ccccc1)OC(=O)CC(F)(F)F  CC(COc1ccccc1)O[C]=O + [CH2]C(F)(F)F  391
H                  CC(C)OC(=O)CC(F)(F)F           CC(C)O[C]=O + [CH2]C(F)(F)F           384
acetoxy            CC(=O)OCC(C)OC(=O)CC(F)(F)F    CC(=O)OCC(C)O[C]=O + [CH2]C(F)(F)F    388
bromo              CC(CBr)OC(=O)CC(F)(F)F         CC(CBr)O[C]=O + [CH2]C(F)(F)F         387
allyl              C=CCCC(C)OC(=O)CC(F)(F)F       C=CCCC(C)O[C]=O + [CH2]C(F)(F)F       387
dimethylphosphino  CC(CP(C)C)OC(=O)CC(F)(F)F      CC(CP(C)C)O[C]=O + [CH2]C(F)(F)F      385

substituent     molecule                                  product                              bond dissociation enthalpy (kJ/mol)
fluoro          O=C(O)Cc1cccnc1F                          O=C(O)Cc1[c]ccnc1F + [H]             473
carboxymethyl   O=C(O)Cc1cccnc1CC(=O)O                    O=C(O)Cc1[c]ccnc1CC(=O)O + [H]       470
cyclobutyl      O=C(O)Cc1cccnc1C1CCC1                     O=C(O)Cc1[c]ccnc1C1CCC1 + [H]        468
4-methylphenyl  Cc1ccc(-c2ncccc2CC(=O)O)cc1               Cc1ccc(-c2ncc[c]c2CC(=O)O)cc1 + [H]  468
dihydroxyboryl  O=C(O)Cc1cccnc1B(O)O                      O=C(O)Cc1[c]ccnc1B(O)O + [H]         468
aminomethyl     NCc1ncccc1CC(=O)O                         NCc1ncc[c]c1CC(=O)O + [H]            473
hydroxy         O=C(O)Cc1cccnc1O                          O=C(O)Cc1[c]ccnc1O + [H]             472
phenyl          O=C(O)Cc1cccnc1-c1ccccc1                  O=C(O)Cc1[c]ccnc1-c1ccccc1 + [H]     468
benzyl          O=C(O)Cc1cccnc1Cc1ccccc1                  O=C(O)Cc1[c]ccnc1Cc1ccccc1 + [H]     468
H               3-carboxymethylpyridine, O=C(O)Cc1cccnc1  O=C(O)Cc1[c]ccnc1 + [H]              470
difluoromethyl  O=C(O)Cc1cccnc1C(F)F                      O=C(O)Cc1[c]ccnc1C(F)F + [H]         472